## Enthalpies of isomers, calculated (gas phase, 298.15 K, machine-learned potential, ±1.1 kJ/mol)

### C7H11FO

isomer: ΔH relative to the lowest isomer listed (kJ/mol)
C=C(C)CO/C=C/CF: 0.0
C=C(C)CO/C=C\CF: 4.6

### C3H6O2S

COC(=O)CS: 0.0
O=COCCS: 9.2
COCC(=O)S: 60.3
C=CS(C)(=O)=O: 104.4
C[S@](=O)/C=C\O: 121.3
OOC/C=C\S: 335.1

### C6H8ClN

C=CC[C@H](Cl)CC#N: 0.0
C=C(C)C[C@H](Cl)C#N: 14.2
N#CC[C@H](Cl)C1CC1: 25.1
N#C[C@H](Cl)CC1CC1: 49.0
C#CN1CC[C@H](Cl)C1: 144.2
C#C[C@H]1CCN(Cl)C1: 216.0

### C10H16O2

CC(C)[C@H]1C[C@@H](C2CC2)C(=O)O1: 0.0
CC(C)[C@H]1C[C@H](C2CC2)C(=O)O1: 0.2

### C11H15NO3S

CO[C@@H]1C[C@H](NS(=O)(=O)c2ccccc2)C1: 0.0
CO[C@@H]1C[C@@H](NS(=O)(=O)c2ccccc2)C1: 5.1

### C11H16N2O2

CO/C(CN)=N/Cc1ccc(OC)cc1: 0.0
CO/C(CN)=N\Cc1ccc(OC)cc1: 16.0

### C15H18O

C=C[C@H]1C[C@@H](Cc2ccccc2)CCC1=O: 0.0
C=C[C@H]1C[C@H](Cc2ccccc2)CCC1=O: 2.5

### C7H9BrO3

COC(=O)CC(=O)/C=C/CBr: 0.0
COC(=O)CC(=O)/C=C\CBr: 8.4